A relaxed molecule: computed positions (bohr); atoms in the order of the SMILES, hydrogens last

atom x y z
C1 1.367 -3.717 -1.097
S2 1.813 -1.091 1.015
C3 -0.601 0.950 -0.173
Cl4 0.046 1.994 -3.361
C5 -0.830 3.314 1.418
Br6 -2.204 2.552 4.729
H7 2.783 -5.118 -0.594
H8 -0.503 -4.534 -0.856
H9 1.650 -3.128 -3.044
H10 -2.393 -0.050 -0.285
H11 -2.126 4.636 0.542
H12 1.000 4.197 1.704

Bonds of each atom but hydrogen, with their lengths:
C1: S2 3.399, H7 2.054, H8 2.055, H9 2.054
S2: C1 3.399, C3 3.377
C3: S2 3.377, Cl4 3.416, C5 2.859, H10 2.055
Cl4: C3 3.416
C5: C3 2.859, Br6 3.665, H11 2.048, H12 2.052
Br6: C5 3.665

SMILES: CS[C@H](Cl)CBr